Conformers of CC/C=C/Br (computed, gas phase, atoms numbered as in the SMILES, hydrogens last, machine-learned potential, ±0.1 kcal/mol):

{"conformer": "1", "shape": "C1-C2-C3-C4 -119°", "delta_e_kcal_per_mol": 0.00}
{"conformer": "2", "shape": "C1-C2-C3-C4 0°", "delta_e_kcal_per_mol": 0.14}